Computed heats of reaction (isolated molecules, 298.15 K, ±0.02 eV)

reaction	type	heat of reaction (eV)
C=C=CC[SiH3] + 1,3-butadiene (C=CC=C) -> [SiH3]CC=C1CC=CCC1	Diels-Alder reaction with 1,3-butadiene	-2.239
C=C=CC[SiH3] + chlorine (ClCl) -> C=C=CC([SiH3])Cl + hydrogen chloride (Cl)	chlorination of a saturated carbon	-1.169
C=C=CC[SiH3] + 1,3-butadiene (C=CC=C) -> C=C1CC=CCC1C[SiH3]	Diels-Alder reaction with 1,3-butadiene	-2.203
C=C=CC[SiH3] + hydrogen bromide (Br) -> C=C(Br)CC[SiH3]	addition of hydrogen bromide to the C=C bond	-1.162
C=C=CC[SiH3] + hydrogen chloride (Cl) -> C=C(Cl)CC[SiH3]	addition of hydrogen chloride to the C=C bond	-1.115
C=C=CC[SiH3] + water (O) -> C=CC(O)C[SiH3]	addition of water to the C=C bond	-0.885
C=C=CC[SiH3] + bromine (BrBr) -> C=C(Br)C(Br)C[SiH3]	addition of bromine to the C=C bond	-1.657
C=C=CC[SiH3] + methane (C) -> C=C=CC + C[SiH3]	exchange of groups with methane	0.020
O=COCc1ccco1 + chlorine (ClCl) -> O=COCc1cc(Cl)co1 + hydrogen chloride (Cl)	chlorination of the aromatic ring	-1.118
O=COCc1ccco1 + nitric acid (O[N+](=O)[O-]) -> O=COCc1cc([N+](=O)[O-])co1 + water (O)	nitration of the aromatic ring with nitric acid	-1.152
O=COCc1ccco1 + chlorine (ClCl) -> O=COC(Cl)c1ccco1 + hydrogen chloride (Cl)	chlorination of a saturated carbon	-1.151
O=COCc1ccco1 + water (O) -> formic acid (O=CO) + furfuryl alcohol (OCc1ccco1)	hydrolysis of the C(=O)-O bond	0.169
O=COCc1ccco1 + hydrogen peroxide (OO) -> O=C(O)OCc1ccco1 + water (O)	oxidation of the C(=O)-H group with hydrogen peroxide	-3.526
O=COCc1ccco1 + nitric acid (O[N+](=O)[O-]) -> O=COCc1ccc([N+](=O)[O-])o1 + water (O)	nitration of the aromatic ring with nitric acid	-1.086
O=COCc1ccco1 + methane (C) -> methyl formate (COC=O) + 2-methylfuran (Cc1ccco1)	exchange of groups with methane	0.106
O=COCc1ccco1 + chlorine (ClCl) -> O=COCc1ccc(Cl)o1 + hydrogen chloride (Cl)	chlorination of the aromatic ring	-1.149
NCCB(O)O + chlorine (ClCl) -> NC(Cl)CB(O)O + hydrogen chloride (Cl)	chlorination of a saturated carbon	-1.529
NCCB(O)O + methane (C) -> CCB(O)O + methylamine (CN)	exchange of groups with methane	0.438
NCCB(O)O + methane (C) -> CB(O)O + ethylamine (CCN)	exchange of groups with methane	0.254
NCCB(O)O + chlorine (ClCl) -> NCC(Cl)B(O)O + hydrogen chloride (Cl)	chlorination of a saturated carbon	-1.191